Molecules heated until they break, 1.5 ps at each temperature, calculated

SMILES                                                                                    first breaks at (K)  bonds broken                                       pieces
N#C[PH]1=N[PH2]=NP(C#N)(C#N)=N1                                                           none up to 4000      none                                               C3H3N6P3
FC(F)(PPCl)c1cc2c(C(F)(F)PPCl)cc(C(F)(F)PPCl)c(C(F)(F)PPCl)c2c(C(F)(F)PPCl)c1C(F)(F)PPCl  3200                 Cl–P, C–C, C–F, 2 C–P, 2 P–H and 3 P–P             C16H8ClF12P5, P2H2Cl, 3 PHCl, P2 and HCl
BC12CC3CC(B)(C1)CC(B)(C3)C2                                                               3200                 B–C, B–H, 2 C–C and 2 C–H                          C10H17B3 and H2
O=C(O)PP1(PC(=O)O)=NP(PC(=O)O)(PC(=O)O)=NP(PC(=O)O)(PC(=O)O)=N1                           3200                 C=O, 2 C–O, 3 C–P, N=P, N–P, O–H, 4 P–H and 4 P–P  C3H6N3O6P8, 2 H2O (water), PHO, 3 CO (carbon monoxide) and H
COC1CC(OC)CC(OC)C1                                                                        3200                 2 C–H and C–O                                      C8H14O2, CH2O and 2 H
C(=C\c1ccccc1)/SC1CC(S/C=C/c2ccccc2)CC(S/C=C/c2ccccc2)C1                                  3200                 C–C and 2 C–S                                      C14H16S2, C8H7S and C8H7
[SiH3]C=CC(C=C[SiH3])C=C[SiH3]                                                            4000                 C–C, C–H, 2 C–Si and 2 Si–H                        C5H8Si2, H3Si, C2H2 and 3 H
[SiH3]C12CC(NC34CC([SiH3])(C3)C4)(C1)C2                                                   4000                 5 C–C and C–Si                                     C7H12NSi, C3H4 and H3Si

* * *

SMILES	first breaks at (K)	bonds broken	pieces
N#C[SiH2][SiH2]C([SiH2]C1CC1)SSC#Cc1ccc(C23CC4CC(CC(C4)C2)C3)cc1	4000	5 C–C, 2 C–H, C–S, 2 Si–H and Si–Si	C14H12S2, C4H9Si2, C4H6, CHNSi, H2 and H
ClNOOC1CC12CC2OONCl	1000	2 C–C and 2 O–O	C5H6O2 and 2 HNClO
CC(C)(NNC(=O)C12C3C4C1(C(=O)NNC(C)(C)[N+](=O)[O-])C1(C(=O)NNC(C)(C)[N+](=O)[O-])C2C3(C(=O)NNC(C)(C)[N+](=O)[O-])C41C(=O)NNC(C)(C)[N+](=O)[O-])[N+](=O)[O-]	1800	C–N and N–H	C28H42N14O13 and HNO2
O=C(NBr)c1ccsc1C(=O)NBr	3200	Br–N and C–C	C5H3Br2NOS and CHNO

* * *

SMILES,first breaks at (K),bonds broken,pieces
C(#CSC12CC3CC(SC#C/N=N/c4ccccc4)(C1)CC(SC#C/N=N/c1ccccc1)(C3)C2)/N=N/c1ccccc1,3200,"C~C, 2 C–C, 2 C–S and N=N","C18H18N2S, C8H5N2S, C6H5N and C2NS"
O=CONC(=O)OOC1CC12CC2S,1800,"C–C, C–N and O–O","C5H7OS, CH2NO2 and CO2 (carbon dioxide)"
CSNC(=O)NC(=O)B1NBN(C(=O)NC(=O)NSC)B(C(=O)NC(=O)NSC)N1C(=O)NC(=O)NSC,3200,"B–C, B–N and 2 C–N","C9H17B3N9O6S3, CH4NS, CHNO and CO (carbon monoxide)"
CC(C)(NNNC(=O)C12CC(SOC(=O)NC=O)(C1)C2)C1CCCCC1,2500,"C–N, 2 N–H and N–N","C9H17, C8H10N2O4S, N2 and H"
O=C(O)C#CC(F)(F)C12CC(C(F)(F)C#CC(=O)O)(C1)C2,4000,3 C–C and C–H,C9H7F2O2 and C4HF2O2
[N-]=[N+]=NS(=O)(=O)PSC(=O)Nc1ccccc1,2500,"N=N, N–S and P–S","C7H7N2OPS, SO2 and N2 (nitrogen)"
O=C[PH]1=N[PH](c2ccc(Br)cc2)=N[PH](O[N+](=O)[O-])=N1,2500,N–O,C7H8BrN3O2P3 and NO2
SOOC1CC12CC2OOS,1000,2 C–C and 2 O–O,C5H6O2 and 2 HSO

* * *

| SMILES | first breaks at (K) | bonds broken | pieces |
| --- | --- | --- | --- |
| OC12CC3CC(O)(C1)CC(O)(C3)C2 | 3200 | C–C and O–H | C10H15O3 and H |
| ONC12CC(Br)(C1)C2 | 2500 | C–C and N–O | C5H7BrN and HO |
| C[SiH2]C1COC([SiH2]C)COC([SiH2]C)CO1 | 3200 | C–C and C–O | C8H22O2Si3 and CH2O |
| ClSSC1CC12CC2SSCl | 4000 | C–C and 2 C–S | C5H6 and 2 S2Cl |
| FC(F)(F)C(F)(F)NSS[SiH]1O[SiH2]O[SiH](PC2CC2)O1 | 3200 | C–P and Si–H | C2H6F5NO3PS2Si3 and C3H5 |
| O=C[SiH2]C1CC([SiH2]C=O)CC([SiH2]C=O)C1 | 4000 | C=O, C–C, 2 C–H, 3 C–Si and Si–H | C7H12OSi, CH2OSi, H3Si, CO and H |
| [N-]=[N+]=NC#CC12C3(Cl)C4(N=NSSN)C5(SSO)C(C14C14CC(OC(=O)OC(=O)O)(C1)C4)C2(C12CC4CC(CC(C4)C1)C2)C53C(=O)NF | 2500 | 4 C–C, C–N, N=N and N–S | C28H25ClFN2O7S2, H2NS2 and 2 N2 (nitrogen) |
| [N-]=[N+]=NC#CNC(=O)C1CCCC(C(=O)NC#CN=[N+]=[N-])C1 | 1800 | N=N | C12H12N6O2 and N2 |